Reaction thermochemistry (computed, gas phase, 298.15 K, ±0.6 kcal/mol)

{"reaction": "C=CCC=CC(=O)CCN + methane (C) ⇌ C=CCC=CC(C)=O + ethylamine (CCN)", "type": "exchange of groups with methane", "reaction_enthalpy_kcal_per_mol": 3.9, "gibbs_energy_of_reaction_kcal_per_mol": 1.2, "log10_k": -0.9}
{"reaction": "C=CCC=CC(=O)CCN + water (O) ⇌ C=CCC(O)CC(=O)CCN", "type": "addition of water to the C=C bond", "reaction_enthalpy_kcal_per_mol": -11.9, "gibbs_energy_of_reaction_kcal_per_mol": -0.2, "log10_k": 0.1}
{"reaction": "C=CCC=CC(=O)CCN + hydrogen ([H][H]) ⇌ C=CCCCC(=O)CCN", "type": "hydrogenation of the C=C bond", "reaction_enthalpy_kcal_per_mol": -27.6, "gibbs_energy_of_reaction_kcal_per_mol": -19.1, "log10_k": 14.0}
{"reaction": "C=CCC=CC(=O)CCN + methane (C) ⇌ ethylene (C=C) + CCC=CC(=O)CCN", "type": "exchange of groups with methane", "reaction_enthalpy_kcal_per_mol": 4.6, "gibbs_energy_of_reaction_kcal_per_mol": 4.0, "log10_k": -2.9}
{"reaction": "C=CCC=CC(=O)CCN + hydrogen cyanide (C#N) ⇌ C=CCC=CC(O)(C#N)CCN", "type": "addition of hydrogen cyanide to the carbonyl group", "reaction_enthalpy_kcal_per_mol": -9.9, "gibbs_energy_of_reaction_kcal_per_mol": 2.3, "log10_k": -1.7}
{"reaction": "C=CCC=CC(=O)CCN + methanol (CO) ⇌ C=CCC=CC(O)(CCN)OC", "type": "addition of methanol to the carbonyl group", "reaction_enthalpy_kcal_per_mol": -9.4, "gibbs_energy_of_reaction_kcal_per_mol": 4.1, "log10_k": -3.0}
{"reaction": "C=CCC=CC(=O)CCN + 1,3-butadiene (C=CC=C) ⇌ NCCC(=O)C=CCC1CC=CCC1", "type": "Diels-Alder reaction with 1,3-butadiene", "reaction_enthalpy_kcal_per_mol": -40.5, "gibbs_energy_of_reaction_kcal_per_mol": -25.1, "log10_k": 18.4}
{"reaction": "C=CCC=CC(=O)CCN + bromine (BrBr) ⇌ C=CCC(Br)C(Br)C(=O)CCN", "type": "addition of bromine to the C=C bond", "reaction_enthalpy_kcal_per_mol": -25.8, "gibbs_energy_of_reaction_kcal_per_mol": -13.6, "log10_k": 10.0}
{"reaction": "C=CCC=CC(=O)CCO + methane (C) ⇌ C=CCC=CC(C)=O + ethanol (CCO)", "type": "exchange of groups with methane", "reaction_enthalpy_kcal_per_mol": 4.7, "gibbs_energy_of_reaction_kcal_per_mol": 1.8, "log10_k": -1.3}
{"reaction": "C=CCC=CC(=O)CCO + hydrogen bromide (Br) ⇌ C=CCC(Br)CC(=O)CCO", "type": "addition of hydrogen bromide to the C=C bond", "reaction_enthalpy_kcal_per_mol": -16.1, "gibbs_energy_of_reaction_kcal_per_mol": -4.6, "log10_k": 3.4}
{"reaction": "C=CCC=CC(=O)CCO + hydrogen ([H][H]) ⇌ C=CCC=CC(O)CCO", "type": "hydrogenation of the C=O bond", "reaction_enthalpy_kcal_per_mol": -11.5, "gibbs_energy_of_reaction_kcal_per_mol": -2.7, "log10_k": 2.0}
{"reaction": "C=CCC=CC(=O)CCO + hydrogen ([H][H]) ⇌ C=CCCCC(=O)CCO", "type": "hydrogenation of the C=C bond", "reaction_enthalpy_kcal_per_mol": -26.4, "gibbs_energy_of_reaction_kcal_per_mol": -17.6, "log10_k": 12.9}
{"reaction": "C=CCC=CC(=O)CCO + water (O) ⇌ O=C(C=CCCCO)CCO", "type": "addition of water to the C=C bond", "reaction_enthalpy_kcal_per_mol": -7.8, "gibbs_energy_of_reaction_kcal_per_mol": 4.3, "log10_k": -3.1}
{"reaction": "C=CCC=CC(=O)CCO + water (O) ⇌ C=CCC=CC(O)(O)CCO", "type": "hydration of the carbonyl group", "reaction_enthalpy_kcal_per_mol": -2.9, "gibbs_energy_of_reaction_kcal_per_mol": 8.9, "log10_k": -6.5}
{"reaction": "C=CCC=CC(=O)CCO + hydrogen cyanide (C#N) ⇌ C=CCC=CC(O)(C#N)CCO", "type": "addition of hydrogen cyanide to the carbonyl group", "reaction_enthalpy_kcal_per_mol": -7.3, "gibbs_energy_of_reaction_kcal_per_mol": 4.4, "log10_k": -3.2}
{"reaction": "C=CCC=CC(=O)CCO + 1,3-butadiene (C=CC=C) ⇌ C=CCC1CC=CCC1C(=O)CCO", "type": "Diels-Alder reaction with 1,3-butadiene", "reaction_enthalpy_kcal_per_mol": -37.0, "gibbs_energy_of_reaction_kcal_per_mol": -21.4, "log10_k": 15.7}
{"reaction": "C=CCCC(=O)C=CC(=C)C + hydrogen ([H][H]) ⇌ C=CCCC(=O)C=CC(C)C", "type": "hydrogenation of the C=C bond", "reaction_enthalpy_kcal_per_mol": -24.3, "gibbs_energy_of_reaction_kcal_per_mol": -16.0, "log10_k": 11.8}
{"reaction": "C=CCCC(=O)C=CC(=C)C + hydrogen chloride (Cl) ⇌ C=CCCC(=O)C=CC(C)CCl", "type": "addition of hydrogen chloride to the C=C bond", "reaction_enthalpy_kcal_per_mol": -8.3, "gibbs_energy_of_reaction_kcal_per_mol": 2.0, "log10_k": -1.5}
{"reaction": "C=CCCC(=O)C=CC(=C)C + hydrogen bromide (Br) ⇌ C=CCCC(=O)C=CC(C)(C)Br", "type": "addition of hydrogen bromide to the C=C bond", "reaction_enthalpy_kcal_per_mol": -14.0, "gibbs_energy_of_reaction_kcal_per_mol": -2.8, "log10_k": 2.1}
{"reaction": "C=CCCC(=O)C=CC(=C)C + hydrogen ([H][H]) ⇌ C=CCCC(=O)CCC(=C)C", "type": "hydrogenation of the C=C bond", "reaction_enthalpy_kcal_per_mol": -23.2, "gibbs_energy_of_reaction_kcal_per_mol": -14.5, "log10_k": 10.6}
{"reaction": "C=CCCC(=O)C=CC(=C)C + water (O) ⇌ C=CCCC(=O)C(O)CC(=C)C", "type": "addition of water to the C=C bond", "reaction_enthalpy_kcal_per_mol": -5.9, "gibbs_energy_of_reaction_kcal_per_mol": 5.6, "log10_k": -4.1}
{"reaction": "C=CCCC(=O)C=CC(=C)C + methane (C) ⇌ isoprene (C=CC(=C)C) + C=CCCC(C)=O", "type": "exchange of groups with methane", "reaction_enthalpy_kcal_per_mol": 6.0, "gibbs_energy_of_reaction_kcal_per_mol": 3.2, "log10_k": -2.4}
{"reaction": "C=CCCC(=O)C=CC(=C)C + hydrogen bromide (Br) ⇌ C=CCCC(=O)CC(Br)C(=C)C", "type": "addition of hydrogen bromide to the C=C bond", "reaction_enthalpy_kcal_per_mol": -11.2, "gibbs_energy_of_reaction_kcal_per_mol": -0.1, "log10_k": 0.1}
{"reaction": "C=CCCC(=O)C=CC(=C)C + methanol (CO) ⇌ C=CCCC(O)(C=CC(=C)C)OC", "type": "addition of methanol to the carbonyl group", "reaction_enthalpy_kcal_per_mol": -5.9, "gibbs_energy_of_reaction_kcal_per_mol": 7.3, "log10_k": -5.3}
{"reaction": "CC#CC=CC(=O)CC1CO1 + hydrogen ([H][H]) ⇌ CC#CCCC(=O)CC1CO1", "type": "hydrogenation of the C=C bond", "reaction_enthalpy_kcal_per_mol": -25.8, "gibbs_energy_of_reaction_kcal_per_mol": -17.4, "log10_k": 12.8}
{"reaction": "CC#CC=CC(=O)CC1CO1 + water (O) ⇌ CC#CC=CC(O)(O)CC1CO1", "type": "hydration of the carbonyl group", "reaction_enthalpy_kcal_per_mol": -6.0, "gibbs_energy_of_reaction_kcal_per_mol": 6.1, "log10_k": -4.5}
{"reaction": "CC#CC=CC(=O)CC1CO1 + hydrogen cyanide (C#N) ⇌ CC#CC=CC(O)(C#N)CC1CO1", "type": "addition of hydrogen cyanide to the carbonyl group", "reaction_enthalpy_kcal_per_mol": -10.1, "gibbs_energy_of_reaction_kcal_per_mol": 1.6, "log10_k": -1.2}
{"reaction": "CC#CC=CC(=O)CC1CO1 + water (O) ⇌ CC#CC(O)CC(=O)CC1CO1", "type": "addition of water to the C=C bond", "reaction_enthalpy_kcal_per_mol": -6.1, "gibbs_energy_of_reaction_kcal_per_mol": 6.4, "log10_k": -4.7}
{"reaction": "CC#CC=CC(=O)CC1CO1 + hydrogen chloride (Cl) ⇌ CC#CC(Cl)CC(=O)CC1CO1", "type": "addition of hydrogen chloride to the C=C bond", "reaction_enthalpy_kcal_per_mol": -8.6, "gibbs_energy_of_reaction_kcal_per_mol": 2.1, "log10_k": -1.5}
{"reaction": "CC#CC=CC(=O)CC1CO1 + hydrogen ([H][H]) ⇌ CC=CC=CC(=O)CC1CO1", "type": "hydrogenation of the C#C bond to C=C", "reaction_enthalpy_kcal_per_mol": -41.9, "gibbs_energy_of_reaction_kcal_per_mol": -32.0, "log10_k": 23.5}
{"reaction": "CC#CC=CC(=O)CC1CO1 + hydrogen bromide (Br) ⇌ CC#CC(Br)CC(=O)CC1CO1", "type": "addition of hydrogen bromide to the C=C bond", "reaction_enthalpy_kcal_per_mol": -11.2, "gibbs_energy_of_reaction_kcal_per_mol": -0.4, "log10_k": 0.3}
{"reaction": "CC#CC=CC(=O)CC1CO1 + hydroxylamine (NO) ⇌ CC#CC=CC(CC1CO1)=NO + water (O)", "type": "oxime formation", "reaction_enthalpy_kcal_per_mol": -12.8, "gibbs_energy_of_reaction_kcal_per_mol": -11.1, "log10_k": 8.1}
{"reaction": "CC#CCC(=O)C=CCCO ⇌ C=CC=CC(=O)CC#CC + water (O)", "type": "loss of water", "reaction_enthalpy_kcal_per_mol": 5.8, "gibbs_energy_of_reaction_kcal_per_mol": -6.0, "log10_k": 4.4}
{"reaction": "CC#CCC(=O)C=CCCO ⇌ CC#CCC(=O)C=CCC=O + hydrogen ([H][H])", "type": "loss of hydrogen from the alcohol", "reaction_enthalpy_kcal_per_mol": 18.7, "gibbs_energy_of_reaction_kcal_per_mol": 9.7, "log10_k": -7.1}
{"reaction": "CC#CCC(=O)C=CCCO + chlorine (ClCl) ⇌ CC#CCC(=O)C=CC(Cl)CO + hydrogen chloride (Cl)", "type": "chlorination of a saturated carbon", "reaction_enthalpy_kcal_per_mol": -29.3, "gibbs_energy_of_reaction_kcal_per_mol": -28.6, "log10_k": 21.0}
{"reaction": "CC#CCC(=O)C=CCCO + hydrogen ([H][H]) ⇌ CC=CCC(=O)C=CCCO", "type": "hydrogenation of the C#C bond to C=C", "reaction_enthalpy_kcal_per_mol": -38.5, "gibbs_energy_of_reaction_kcal_per_mol": -28.3, "log10_k": 20.8}
{"reaction": "CC#CCC(=O)C=CCCO + hydrogen ([H][H]) ⇌ CC#CCC(=O)CCCCO", "type": "hydrogenation of the C=C bond", "reaction_enthalpy_kcal_per_mol": -26.2, "gibbs_energy_of_reaction_kcal_per_mol": -17.6, "log10_k": 12.9}
{"reaction": "CC#CCC(=O)C=CCCO + hydrogen ([H][H]) ⇌ CC#CCC(O)C=CCCO", "type": "hydrogenation of the C=O bond", "reaction_enthalpy_kcal_per_mol": -12.5, "gibbs_energy_of_reaction_kcal_per_mol": -4.4, "log10_k": 3.3}
{"reaction": "CC#CCC(=O)C=CCCO + water (O) ⇌ CC#CCC(=O)CC(O)CCO", "type": "addition of water to the C=C bond", "reaction_enthalpy_kcal_per_mol": -9.3, "gibbs_energy_of_reaction_kcal_per_mol": 1.9, "log10_k": -1.4}
{"reaction": "CC#CCC(=O)C=CCCO + hydrogen cyanide (C#N) ⇌ CC#CCC(O)(C#N)C=CCCO", "type": "addition of hydrogen cyanide to the carbonyl group", "reaction_enthalpy_kcal_per_mol": -8.5, "gibbs_energy_of_reaction_kcal_per_mol": 2.2, "log10_k": -1.6}
{"reaction": "CC(=O)C=CB(O)O + hydrogen bromide (Br) ⇌ CC(=O)C(Br)CB(O)O", "type": "addition of hydrogen bromide to the C=C bond", "reaction_enthalpy_kcal_per_mol": -13.0, "gibbs_energy_of_reaction_kcal_per_mol": -2.3, "log10_k": 1.7}
{"reaction": "CC(=O)C=CB(O)O + water (O) ⇌ CC(=O)C(O)CB(O)O", "type": "addition of water to the C=C bond", "reaction_enthalpy_kcal_per_mol": -7.0, "gibbs_energy_of_reaction_kcal_per_mol": 4.1, "log10_k": -3.0}
{"reaction": "CC(=O)C=CB(O)O + hydrogen ([H][H]) ⇌ CC(=O)CCB(O)O", "type": "hydrogenation of the C=C bond", "reaction_enthalpy_kcal_per_mol": -27.4, "gibbs_energy_of_reaction_kcal_per_mol": -19.1, "log10_k": 14.0}
{"reaction": "CC(=O)C=CB(O)O + methylamine (CN) ⇌ CN=C(C)C=CB(O)O + water (O)", "type": "imine formation with methylamine", "reaction_enthalpy_kcal_per_mol": 1.0, "gibbs_energy_of_reaction_kcal_per_mol": 0.9, "log10_k": -0.7}
{"reaction": "CC(=O)C=CB(O)O + water (O) ⇌ CC(O)(O)C=CB(O)O", "type": "hydration of the carbonyl group", "reaction_enthalpy_kcal_per_mol": -0.7, "gibbs_energy_of_reaction_kcal_per_mol": 11.2, "log10_k": -8.2}
{"reaction": "CC(=O)C=CB(O)O + hydrogen bromide (Br) ⇌ CC(=O)CC(Br)B(O)O", "type": "addition of hydrogen bromide to the C=C bond", "reaction_enthalpy_kcal_per_mol": -12.6, "gibbs_energy_of_reaction_kcal_per_mol": -3.0, "log10_k": 2.2}
{"reaction": "CC(=O)C=CB(O)O + hydroxylamine (NO) ⇌ CC(C=CB(O)O)=NO + water (O)", "type": "oxime formation", "reaction_enthalpy_kcal_per_mol": -10.1, "gibbs_energy_of_reaction_kcal_per_mol": -9.7, "log10_k": 7.1}
{"reaction": "CC(=O)C=CB(O)O + hydrogen cyanide (C#N) ⇌ CC(O)(C#N)C=CB(O)O", "type": "addition of hydrogen cyanide to the carbonyl group", "reaction_enthalpy_kcal_per_mol": -6.6, "gibbs_energy_of_reaction_kcal_per_mol": 3.9, "log10_k": -2.9}
{"reaction": "CC(=O)C=CC(=O)CC(N)=O + water (O) ⇌ CC(=O)CC(O)C(=O)CC(N)=O", "type": "addition of water to the C=C bond", "reaction_enthalpy_kcal_per_mol": -13.6, "gibbs_energy_of_reaction_kcal_per_mol": -1.2, "log10_k": 0.9}
{"reaction": "CC(=O)C=CC(=O)CC(N)=O + hydrogen ([H][H]) ⇌ CC(O)C=CC(=O)CC(N)=O", "type": "hydrogenation of the C=O bond", "reaction_enthalpy_kcal_per_mol": -14.8, "gibbs_energy_of_reaction_kcal_per_mol": -5.6, "log10_k": 4.1}
{"reaction": "CC(=O)C=CC(=O)CC(N)=O + methane (C) ⇌ CC=CC(C)=O + NC(=O)CC=O", "type": "exchange of groups with methane", "reaction_enthalpy_kcal_per_mol": 7.7, "gibbs_energy_of_reaction_kcal_per_mol": 5.3, "log10_k": -3.9}
{"reaction": "CC(=O)C=CC(=O)CC(N)=O + water (O) ⇌ CC(=O)C=CC(=O)CC(=O)O + ammonia (N)", "type": "hydrolysis of the C(=O)-N bond", "reaction_enthalpy_kcal_per_mol": 3.4, "gibbs_energy_of_reaction_kcal_per_mol": 3.5, "log10_k": -2.6}
{"reaction": "CC(=O)C=CC(=O)CC(N)=O + methanol (CO) ⇌ COC(O)(C=CC(C)=O)CC(N)=O", "type": "addition of methanol to the carbonyl group", "reaction_enthalpy_kcal_per_mol": -11.6, "gibbs_energy_of_reaction_kcal_per_mol": 1.9, "log10_k": -1.4}
{"reaction": "CC(=O)C=CC(=O)CC(N)=O + hydrogen ([H][H]) ⇌ CC(=O)CCC(=O)CC(N)=O", "type": "hydrogenation of the C=C bond", "reaction_enthalpy_kcal_per_mol": -31.8, "gibbs_energy_of_reaction_kcal_per_mol": -22.5, "log10_k": 16.5}
{"reaction": "CC(=O)C=CC(=O)CC(N)=O + water (O) ⇌ CC(=O)C(O)CC(=O)CC(N)=O", "type": "addition of water to the C=C bond", "reaction_enthalpy_kcal_per_mol": -11.9, "gibbs_energy_of_reaction_kcal_per_mol": 0.1, "log10_k": -0.1}
{"reaction": "CC(=O)C=CC(=O)CCF + methane (C) ⇌ C=CC(=O)CCF + acetone (CC(C)=O)", "type": "exchange of groups with methane", "reaction_enthalpy_kcal_per_mol": 4.0, "gibbs_energy_of_reaction_kcal_per_mol": 1.7, "log10_k": -1.3}
{"reaction": "CC(=O)C=CC(=O)CCF + hydrogen ([H][H]) ⇌ CC(=O)C=CC(O)CCF", "type": "hydrogenation of the C=O bond", "reaction_enthalpy_kcal_per_mol": -15.0, "gibbs_energy_of_reaction_kcal_per_mol": -6.2, "log10_k": 4.5}
{"reaction": "CC(=O)C=CC(=O)CCF + hydrogen ([H][H]) ⇌ CC(O)C=CC(=O)CCF", "type": "hydrogenation of the C=O bond", "reaction_enthalpy_kcal_per_mol": -14.0, "gibbs_energy_of_reaction_kcal_per_mol": -5.1, "log10_k": 3.8}
{"reaction": "CC(=O)C=CC(=O)CCF + bromine (BrBr) ⇌ CC(=O)C(Br)C(Br)C(=O)CCF", "type": "addition of bromine to the C=C bond", "reaction_enthalpy_kcal_per_mol": -24.5, "gibbs_energy_of_reaction_kcal_per_mol": -12.5, "log10_k": 9.1}
{"reaction": "CC(=O)C=CC(=O)CCF + hydrogen cyanide (C#N) ⇌ CC(=O)C=CC(O)(C#N)CCF", "type": "addition of hydrogen cyanide to the carbonyl group", "reaction_enthalpy_kcal_per_mol": -9.3, "gibbs_energy_of_reaction_kcal_per_mol": 2.6, "log10_k": -1.9}
{"reaction": "CC(=O)C=CC(=O)CCF + water (O) ⇌ CC(=O)C=CC(O)(O)CCF", "type": "hydration of the carbonyl group", "reaction_enthalpy_kcal_per_mol": -6.1, "gibbs_energy_of_reaction_kcal_per_mol": 6.0, "log10_k": -4.4}
{"reaction": "CC(=O)C=CC(=O)CCF + methanol (CO) ⇌ COC(O)(C=CC(C)=O)CCF", "type": "addition of methanol to the carbonyl group", "reaction_enthalpy_kcal_per_mol": -10.3, "gibbs_energy_of_reaction_kcal_per_mol": 3.3, "log10_k": -2.4}
{"reaction": "CC(=O)C=CC(=O)CCF + hydrogen bromide (Br) ⇌ CC(=O)C(Br)CC(=O)CCF", "type": "addition of hydrogen bromide to the C=C bond", "reaction_enthalpy_kcal_per_mol": -16.6, "gibbs_energy_of_reaction_kcal_per_mol": -5.5, "log10_k": 4.0}
{"reaction": "CC(=O)C=CC(=O)Cc1ccc(F)cc1 + hydrogen chloride (Cl) ⇌ CC(=O)C(Cl)CC(=O)Cc1ccc(F)cc1", "type": "addition of hydrogen chloride to the C=C bond", "reaction_enthalpy_kcal_per_mol": -14.0, "gibbs_energy_of_reaction_kcal_per_mol": -3.3, "log10_k": 2.4}
{"reaction": "CC(=O)C=CC(=O)Cc1ccc(F)cc1 + hydrogen cyanide (C#N) ⇌ CC(O)(C#N)C=CC(=O)Cc1ccc(F)cc1", "type": "addition of hydrogen cyanide to the carbonyl group", "reaction_enthalpy_kcal_per_mol": -8.5, "gibbs_energy_of_reaction_kcal_per_mol": 2.8, "log10_k": -2.1}
{"reaction": "CC(=O)C=CC(=O)Cc1ccc(F)cc1 + water (O) ⇌ CC(=O)C=CC(O)(O)Cc1ccc(F)cc1", "type": "hydration of the carbonyl group", "reaction_enthalpy_kcal_per_mol": -5.9, "gibbs_energy_of_reaction_kcal_per_mol": 5.8, "log10_k": -4.3}
{"reaction": "CC(=O)C=CC(=O)Cc1ccc(F)cc1 + hydrogen cyanide (C#N) ⇌ CC(=O)C=CC(O)(C#N)Cc1ccc(F)cc1", "type": "addition of hydrogen cyanide to the carbonyl group", "reaction_enthalpy_kcal_per_mol": -10.5, "gibbs_energy_of_reaction_kcal_per_mol": 0.7, "log10_k": -0.5}
{"reaction": "CC(=O)C=CC(=O)Cc1ccc(F)cc1 + water (O) ⇌ CC(=O)C(O)CC(=O)Cc1ccc(F)cc1", "type": "addition of water to the C=C bond", "reaction_enthalpy_kcal_per_mol": -11.7, "gibbs_energy_of_reaction_kcal_per_mol": -0.1, "log10_k": 0.1}
{"reaction": "CC(=O)C=CC(=O)Cc1ccc(F)cc1 + methane (C) ⇌ C=CC(=O)Cc1ccc(F)cc1 + acetone (CC(C)=O)", "type": "exchange of groups with methane", "reaction_enthalpy_kcal_per_mol": 4.5, "gibbs_energy_of_reaction_kcal_per_mol": 1.7, "log10_k": -1.3}
{"reaction": "CC(=O)C=CC(=O)Cc1ccc(F)cc1 + hydroxylamine (NO) ⇌ CC(=O)C=CC(Cc1ccc(F)cc1)=NO + water (O)", "type": "oxime formation", "reaction_enthalpy_kcal_per_mol": -13.7, "gibbs_energy_of_reaction_kcal_per_mol": -11.9, "log10_k": 8.7}
{"reaction": "CC(=O)C=CC(=O)O + water (O) ⇌ CC(=O)CC(O)C(=O)O", "type": "addition of water to the C=C bond", "reaction_enthalpy_kcal_per_mol": -12.0, "gibbs_energy_of_reaction_kcal_per_mol": 0.2, "log10_k": -0.2}
{"reaction": "CC(=O)C=CC(=O)O + hydrogen chloride (Cl) ⇌ CC(=O)C(Cl)CC(=O)O", "type": "addition of hydrogen chloride to the C=C bond", "reaction_enthalpy_kcal_per_mol": -13.9, "gibbs_energy_of_reaction_kcal_per_mol": -3.2, "log10_k": 2.4}
{"reaction": "CC(=O)C=CC(=O)O + 1,3-butadiene (C=CC=C) ⇌ CC(=O)C1CC=CCC1C(=O)O", "type": "Diels-Alder reaction with 1,3-butadiene", "reaction_enthalpy_kcal_per_mol": -40.6, "gibbs_energy_of_reaction_kcal_per_mol": -25.8, "log10_k": 18.9}
{"reaction": "CC(=O)C=CC(=O)O + hydrogen ([H][H]) ⇌ CC(=O)CCC(=O)O", "type": "hydrogenation of the C=C bond", "reaction_enthalpy_kcal_per_mol": -31.1, "gibbs_energy_of_reaction_kcal_per_mol": -22.4, "log10_k": 16.4}
{"reaction": "CC(=O)C=CC(=O)O + methanol (CO) ⇌ COC(=O)C=CC(C)=O + water (O)", "type": "esterification with methanol", "reaction_enthalpy_kcal_per_mol": -5.4, "gibbs_energy_of_reaction_kcal_per_mol": -4.2, "log10_k": 3.0}
{"reaction": "CC(=O)C=CC(=O)O + water (O) ⇌ CC(O)(O)C=CC(=O)O", "type": "hydration of the carbonyl group", "reaction_enthalpy_kcal_per_mol": -5.1, "gibbs_energy_of_reaction_kcal_per_mol": 6.8, "log10_k": -5.0}
{"reaction": "CC(=O)C=CC(=O)O + methylamine (CN) ⇌ CN=C(C)C=CC(=O)O + water (O)", "type": "imine formation with methylamine", "reaction_enthalpy_kcal_per_mol": -2.8, "gibbs_energy_of_reaction_kcal_per_mol": -1.7, "log10_k": 1.3}
{"reaction": "CC(=O)C=CC(=O)O + hydrogen ([H][H]) ⇌ CC(O)C=CC(=O)O", "type": "hydrogenation of the C=O bond", "reaction_enthalpy_kcal_per_mol": -14.7, "gibbs_energy_of_reaction_kcal_per_mol": -5.7, "log10_k": 4.2}
{"reaction": "CC(=O)C=CC(C)=O + hydrogen ([H][H]) ⇌ CC(=O)CCC(C)=O", "type": "hydrogenation of the C=C bond", "reaction_enthalpy_kcal_per_mol": -30.3, "gibbs_energy_of_reaction_kcal_per_mol": -21.8, "log10_k": 16.0}
{"reaction": "CC(=O)C=CC(C)=O + methane (C) ⇌ C=CC(C)=O + acetone (CC(C)=O)", "type": "exchange of groups with methane", "reaction_enthalpy_kcal_per_mol": 4.4, "gibbs_energy_of_reaction_kcal_per_mol": 1.8, "log10_k": -1.3}
{"reaction": "CC(=O)C=CC(C)=O + bromine (BrBr) ⇌ CC(=O)C(Br)C(Br)C(C)=O", "type": "addition of bromine to the C=C bond", "reaction_enthalpy_kcal_per_mol": -23.7, "gibbs_energy_of_reaction_kcal_per_mol": -12.8, "log10_k": 9.4}
{"reaction": "CC(=O)C=CC(C)=O + methanol (CO) ⇌ COC(C)(O)C=CC(C)=O", "type": "addition of methanol to the carbonyl group", "reaction_enthalpy_kcal_per_mol": -7.9, "gibbs_energy_of_reaction_kcal_per_mol": 4.8, "log10_k": -3.6}
{"reaction": "CC(=O)C=CC(C)=O + hydrogen chloride (Cl) ⇌ CC(=O)CC(Cl)C(C)=O", "type": "addition of hydrogen chloride to the C=C bond", "reaction_enthalpy_kcal_per_mol": -13.6, "gibbs_energy_of_reaction_kcal_per_mol": -3.5, "log10_k": 2.6}
{"reaction": "CC(=O)C=CC(C)=O + methylamine (CN) ⇌ CN=C(C)C=CC(C)=O + water (O)", "type": "imine formation with methylamine", "reaction_enthalpy_kcal_per_mol": -2.5, "gibbs_energy_of_reaction_kcal_per_mol": -2.1, "log10_k": 1.5}
{"reaction": "CC(=O)C=CC(C)=O + 1,3-butadiene (C=CC=C) ⇌ CC(=O)C1CC=CCC1C(C)=O", "type": "Diels-Alder reaction with 1,3-butadiene", "reaction_enthalpy_kcal_per_mol": -39.7, "gibbs_energy_of_reaction_kcal_per_mol": -25.0, "log10_k": 18.3}
{"reaction": "CC(=O)C=CC(C)=O + water (O) ⇌ CC(=O)C=CC(C)(O)O", "type": "hydration of the carbonyl group", "reaction_enthalpy_kcal_per_mol": -3.9, "gibbs_energy_of_reaction_kcal_per_mol": 7.5, "log10_k": -5.5}
{"reaction": "CC(=O)C=CC(F)(F)F + water (O) ⇌ CC(=O)C(O)CC(F)(F)F", "type": "addition of water to the C=C bond", "reaction_enthalpy_kcal_per_mol": -12.9, "gibbs_energy_of_reaction_kcal_per_mol": -1.3, "log10_k": 1.0}
{"reaction": "CC(=O)C=CC(F)(F)F + hydrogen chloride (Cl) ⇌ CC(=O)C(Cl)CC(F)(F)F", "type": "addition of hydrogen chloride to the C=C bond", "reaction_enthalpy_kcal_per_mol": -14.5, "gibbs_energy_of_reaction_kcal_per_mol": -3.7, "log10_k": 2.7}
{"reaction": "CC(=O)C=CC(F)(F)F + hydrogen bromide (Br) ⇌ CC(=O)C(Br)CC(F)(F)F", "type": "addition of hydrogen bromide to the C=C bond", "reaction_enthalpy_kcal_per_mol": -17.1, "gibbs_energy_of_reaction_kcal_per_mol": -6.3, "log10_k": 4.6}
{"reaction": "CC(=O)C=CC(F)(F)F + water (O) ⇌ CC(=O)CC(O)C(F)(F)F", "type": "addition of water to the C=C bond", "reaction_enthalpy_kcal_per_mol": -13.5, "gibbs_energy_of_reaction_kcal_per_mol": -2.0, "log10_k": 1.5}
{"reaction": "CC(=O)C=CC(F)(F)F + methanol (CO) ⇌ COC(C)(O)C=CC(F)(F)F", "type": "addition of methanol to the carbonyl group", "reaction_enthalpy_kcal_per_mol": -9.4, "gibbs_energy_of_reaction_kcal_per_mol": 3.8, "log10_k": -2.8}
{"reaction": "CC(=O)C=CC(F)(F)F + hydrogen chloride (Cl) ⇌ CC(=O)CC(Cl)C(F)(F)F", "type": "addition of hydrogen chloride to the C=C bond", "reaction_enthalpy_kcal_per_mol": -14.1, "gibbs_energy_of_reaction_kcal_per_mol": -3.3, "log10_k": 2.4}
{"reaction": "CC(=O)C=CC(F)(F)F + 1,3-butadiene (C=CC=C) ⇌ CC(=O)C1CC=CCC1C(F)(F)F", "type": "Diels-Alder reaction with 1,3-butadiene", "reaction_enthalpy_kcal_per_mol": -41.9, "gibbs_energy_of_reaction_kcal_per_mol": -26.6, "log10_k": 19.5}
{"reaction": "CC(=O)C=CC(F)(F)F + hydroxylamine (NO) ⇌ CC(C=CC(F)(F)F)=NO + water (O)", "type": "oxime formation", "reaction_enthalpy_kcal_per_mol": -14.0, "gibbs_energy_of_reaction_kcal_per_mol": -12.5, "log10_k": 9.2}